Calculated positions (nm) and forces (kJ/mol/nm, ±9), distorted molecules. Atoms in the order of the SMILES, hydrogens last

CC(=O)N/C(=C\OC(C)=O)C1CC1

Energy above the relaxed shape: 193.4 kJ/mol

atom x y z Fx Fy Fz
C1 0.2595 -0.2177 0.1042 2937 282 -1084
C2 0.1279 -0.1702 0.1031 -7748 -7591 8659
O3 0.0389 -0.2459 0.1901 4076 3160 -3746
N4 0.0735 -0.0766 0.0402 676 3577 -3504
C5 -0.0558 -0.0230 0.0279 -486 -226 479
C6 -0.0816 0.0580 -0.0752 346 -45 -120
O7 0.0199 0.0830 -0.1665 -48 -74 125
C8 -0.0081 0.1690 -0.2683 -6 94 -152
C9 0.1108 0.1829 -0.3583 -11 5 -6
O10 -0.1138 0.2237 -0.2815 -8 -21 45
C11 -0.1567 -0.0517 0.1321 -12 -83 84
C12 -0.1512 0.0251 0.2613 -15 -27 -39
C13 -0.2635 0.0489 0.1640 8 72 -33
H14 0.2676 -0.3112 0.0489 -69 44 -24
H15 0.3178 -0.1412 0.0535 854 -148 -129
H16 0.2998 -0.2343 0.2037 -340 122 0
H17 0.1412 -0.0404 -0.0247 -257 848 -566
H18 -0.1757 0.1066 -0.0935 -22 -24 29
H19 0.1380 0.0855 -0.3983 -1 2 0
H20 0.0867 0.2511 -0.4391 1 -10 17
H21 0.1956 0.2206 -0.3015 6 4 3
H22 -0.1835 -0.1556 0.1422 104 4 -6
H23 -0.0761 0.1023 0.2692 6 14 9
H24 -0.1714 -0.0294 0.3522 23 -10 -27
H25 -0.2640 0.1429 0.1111 -20 32 4
H26 -0.3611 0.0102 0.1888 9 -1 -16

N#C/C=C\C=C/[N+](=O)[O-]

Energy above the relaxed shape: 676.9 kJ/mol

atom x y z Fx Fy Fz
N1 -0.2419 -0.2185 -0.1295 -2133 -40818 -20253
C2 -0.2389 -0.1334 -0.0867 3833 42912 20695
C3 -0.1978 0.0050 -0.0308 -4664 -2836 86
C4 -0.0786 0.0355 0.0138 817 2844 -467
C5 0.0376 -0.0455 -0.0183 -4067 4258 2097
C6 0.1505 -0.0109 0.0264 9842 -3833 -959
N7 0.2158 0.1030 0.0810 250 2439 400
O8 0.1318 0.2018 0.1040 3555 -2252 -127
O9 0.3472 0.0993 0.0933 -4946 584 -155
H10 -0.2906 0.0569 0.0007 1012 226 -473
H11 -0.0671 0.1441 0.0521 -10 -2275 -375
H12 0.0174 -0.1355 -0.0517 -384 -4087 -1878
H13 0.2540 -0.1011 -0.0100 -3105 2839 1409